## Tautomeric equilibria, calculated (gas phase, 298.15 K, machine-learned potential, ±0.02 eV)

tautomer A,tautomer B,ΔH (A to B) (eV),ΔG (A to B) (eV),B at equilibrium (%)
C#CC1=NC=CCC1=O,C#Cc1ncccc1O,-1.086,-1.041,>99
CSCC(F)C=C(C)O,CSCC(F)CC(C)=O,-0.454,-0.477,>99
C=C(O)CC(F)CSC,CSCC(F)CC(C)=O,-0.515,-0.569,>99
N#Cc1cnc(O)nc1N,N#Cc1c[nH]c(=O)nc1N,0.060,0.055,10
N#Cc1cnc(=O)[nH]c1N,N#Cc1c[nH]c(=O)nc1N,-0.253,-0.246,>99
N#Cc1c[nH]c(O)nc1=N,N#Cc1c[nH]c(=O)nc1N,-0.805,-0.814,>99
N#Cc1c[nH]c(=O)[nH]c1=N,N#Cc1c[nH]c(=O)nc1N,-0.116,-0.128,>99
CC(C)(C)C1NC(O)=C1B(O)O,CC(C)(C)C1NC(=O)C1B(O)O,-1.041,-1.043,>99
CC(C)(C)C1N=C(O)C1B(O)O,CC(C)(C)C1NC(=O)C1B(O)O,-0.794,-0.787,>99
CC(O)=NCCC#N,CC(=O)NCCC#N,-0.566,-0.585,>99
C=C(O)NCCC#N,CC(=O)NCCC#N,-1.105,-1.143,>99
C=C(O)NC1CC=C(O)C(C#N)C1,CC(=O)NC1CCC(=O)C(C#N)C1,-1.450,-1.493,>99
C=C(O)NC1CCC(=O)C(C#N)C1,CC(=O)NC1CCC(=O)C(C#N)C1,-1.084,-1.138,>99
C=C(O)NC1CCC(O)=C(C#N)C1,CC(=O)NC1CCC(=O)C(C#N)C1,-1.080,-1.126,>99
CC(=O)NC1CC=C(O)C(C#N)C1,CC(=O)NC1CCC(=O)C(C#N)C1,-0.288,-0.334,>99
C#CCC=Cc1cccc(CC(=C)O)c1,C#CCC=Cc1cccc(CC(C)=O)c1,-0.524,-0.552,>99
C#CCC=Cc1cccc(C=C(C)O)c1,C#CCC=Cc1cccc(CC(C)=O)c1,-0.317,-0.341,>99
C1=NC(=CCC2CCCCC2)N=C1,C(=CC1CCCCC1)c1ncc[nH]1,-0.563,-0.585,>99